Calculated isomers (gas phase, 298.15 K)

C10H10ClNO2 (±0.2 kcal/mol)

isomer: ΔH relative to the lowest isomer listed (kcal/mol)
CC(=O)N[C@@H]1O[C@H]1c1ccc(Cl)cc1: 0.8
CC(=O)N[C@@H]1O[C@@H]1c1ccc(Cl)cc1: 0.0

C6H8O4 (±0.5 kcal/mol)

C#CC[C@@H](O)[C@H](O)C(=O)O: 22.1
COC(=O)C(=O)/C=C/CO: 16.5
CC(=O)CC(=O)[C@@H](O)C=O: 4.3
CC(=O)OC(=O)/C=C/CO: 0.0

C8H9NO2 (±0.2 kcal/mol)

OC/N=C\Oc1ccccc1: 0.1
OC/N=C/Oc1ccccc1: 0.0

C16H19BrN2O2S (±0.3 kcal/mol)

C=CN1[C@@H]2C[C@H](C(=O)O)[C@@](Br)([C@@H](CC)Sc3cccnc3)[C@@H]21: 5.0
C=CN1[C@@H]2C[C@@H](C(=O)O)[C@](Br)([C@@H](CC)Sc3cccnc3)[C@@H]21: 0.1
C=CN1[C@@H]2C[C@@H](C(=O)O)[C@](Br)([C@H](CC)Sc3cccnc3)[C@@H]21: 0.0

C11H16O3 (±0.6 kcal/mol)

COCCOCc1ccc(OC)cc1: 46.8
CC#CCC(=O)OC(=O)CC(C)(C)C: 30.7
CC(=O)C[C@@H]1C=CCC[C@H]1CC(=O)O: 0.0

C13H21ClN2O2 (±0.8 kcal/mol)

C[C@@H](N[C@@]12CCC[C@@]13OC[C@H]3C2)[C@H]1OCN[C@H]1Cl: 57.2
C[C@@H]1[C@@H](C#N)N([C@H](C)C(C)(C)C)C[C@@]1(Cl)C(=O)O: 0.0